Geometry and vibrations, computed (isolated molecules, Å, at the energy minimum):

CC(C)COC(=O)OCC(C)C, C9H18O3:

Vibrational wavenumbers, cm⁻¹: 33, 37, 52, 75, 88, 102, 216, 219, 229, 242, 243, 276, 281, 300, 329, 379, 403, 424, 430, 497, 640, 699, 808, 840, 843, 886, 923, 936, 937, 961, 968, 972, 987, 993, 1026, 1156, 1163, 1165, 1203, 1209, 1210, 1213, 1296, 1325, 1331, 1345, 1352, 1383, 1384, 1408, 1409, 1416, 1420, 1430, 1440, 1489, 1493, 1497, 1497, 1502, 1504, 1512, 1512, 1519, 1520, 1792, 3029, 3029, 3030, 3031, 3048, 3050, 3069, 3070, 3101, 3101, 3106, 3106, 3118, 3118, 3124, 3124, 3130, 3130
Zero-point energy: 699.1 kJ/mol
Entropy at 298.15 K (vibrations below 60 cm^-1 counted as 60): 501.8 J/(mol K)
Rotational constants (GHz): 1.796, 0.402, 0.387

30
C9H18O3
C -3.452 -1.501 1.796
C -2.334 -0.571 1.343
C -2.206 0.632 2.267
C -2.607 -0.139 -0.086
O -1.569 0.714 -0.601
C -0.502 0.074 -1.074
O -0.355 -1.121 -1.128
O 0.371 0.991 -1.486
C 1.603 0.464 -2.008
C 2.595 0.135 -0.908
C 3.849 -0.453 -1.542
C 2.923 1.365 -0.073
H -4.415 -0.985 1.775
H -3.281 -1.838 2.816
H -3.524 -2.380 1.156
H -1.395 -1.128 1.341
H -3.143 1.192 2.294
H -1.977 0.313 3.284
H -1.420 1.307 1.935
H -2.714 -1.002 -0.740
H -3.507 0.473 -0.135
H 1.988 1.259 -2.645
H 1.385 -0.416 -2.611
H 2.136 -0.624 -0.270
H 3.623 -1.354 -2.113
H 4.580 -0.713 -0.778
H 4.315 0.269 -2.216
H 2.026 1.799 0.365
H 3.610 1.110 0.733
H 3.400 2.128 -0.691

CC(=O)C[C@@H](C=O)CC(C)C, C9H16O2:

Vibrational wavenumbers, cm⁻¹: 39, 51, 66, 97, 103, 126, 162, 188, 230, 245, 252, 313, 333, 396, 408, 435, 456, 478, 596, 684, 812, 841, 844, 879, 885, 935, 963, 973, 980, 1008, 1043, 1067, 1136, 1148, 1181, 1197, 1205, 1231, 1273, 1286, 1322, 1345, 1373, 1389, 1399, 1406, 1408, 1425, 1428, 1462, 1473, 1486, 1487, 1497, 1503, 1512, 1524, 1771, 1779, 2920, 3002, 3011, 3024, 3026, 3030, 3030, 3042, 3051, 3071, 3098, 3102, 3111, 3113, 3132, 3164
Zero-point energy: 618.8 kJ/mol
Entropy at 298.15 K (vibrations below 60 cm^-1 counted as 60): 480.5 J/(mol K)
Rotational constants (GHz): 1.035, 0.868, 0.574

27
C9H16O2
C -1.239 -0.258 -3.066
C -1.085 -0.807 -1.673
O -2.041 -0.998 -0.952
C 0.328 -1.134 -1.243
C 0.510 -1.276 0.258
C 1.486 -2.372 0.605
O 2.045 -3.088 -0.189
C 0.978 0.016 0.937
C -0.012 1.180 0.884
C -1.268 0.891 1.696
C 0.668 2.449 1.384
H -0.810 0.745 -3.103
H -2.289 -0.215 -3.337
H -0.687 -0.870 -3.779
H 1.012 -0.389 -1.655
H 0.592 -2.075 -1.735
H -0.446 -1.580 0.701
H 1.678 -2.487 1.688
H 1.920 0.324 0.471
H 1.204 -0.190 1.989
H -0.304 1.342 -0.160
H -1.936 1.752 1.686
H -1.004 0.687 2.736
H -1.820 0.040 1.302
H 0.983 2.327 2.422
H -0.012 3.300 1.341
H 1.551 2.688 0.791

C[C@@H]1C[C@@H]2[C@@H]1C[C@H]2/N=C(/F)c1cc(S(=O)(=O)N/C=N/O)ncn1, C13H16FN5O3S:

Vibrational wavenumbers, cm⁻¹: 12, 30, 39, 46, 72, 75, 92, 112, 116, 142, 151, 190, 200, 203, 218, 229, 271, 310, 320, 327, 341, 354, 357, 370, 376, 393, 415, 441, 476, 522, 543, 562, 568, 610, 621, 636, 655, 686, 713, 755, 762, 784, 803, 832, 856, 870, 912, 917, 920, 957, 960, 989, 1004, 1006, 1014, 1038, 1049, 1059, 1078, 1102, 1121, 1142, 1157, 1162, 1175, 1189, 1204, 1205, 1209, 1212, 1224, 1225, 1247, 1280, 1288, 1296, 1323, 1338, 1355, 1358, 1366, 1402, 1423, 1433, 1435, 1474, 1482, 1487, 1491, 1502, 1504, 1580, 1616, 1711, 1776, 3000, 3012, 3039, 3053, 3069, 3071, 3093, 3112, 3116, 3122, 3142, 3186, 3205, 3228, 3555, 3843
Zero-point energy: 781.7 kJ/mol
Entropy at 298.15 K (vibrations below 60 cm^-1 counted as 60): 638.7 J/(mol K)
Rotational constants (GHz): 0.314, 0.202, 0.143

39
C13H16FN5O3S
C -2.006 2.525 0.088
C -2.579 1.132 0.240
C -1.503 0.019 0.616
C -1.373 -0.180 -0.923
C -2.785 0.279 -1.066
C -2.632 0.109 -2.603
C -1.603 -1.033 -2.210
N -0.544 -1.281 -3.159
C 0.600 -1.564 -2.755
F 1.595 -1.702 -3.647
C 1.095 -1.756 -1.365
C 2.194 -1.040 -0.895
C 2.490 -1.234 0.440
S 3.813 -0.327 1.223
O 4.128 0.760 0.361
O 4.779 -1.260 1.677
N 3.108 0.299 2.562
C 2.161 1.318 2.431
N 1.173 1.331 3.233
O 0.382 2.464 3.000
N 1.822 -2.058 1.241
C 0.815 -2.715 0.669
N 0.405 -2.597 -0.594
H -2.762 3.209 -0.296
H -1.658 2.903 1.049
H -1.158 2.548 -0.597
H -3.451 1.158 0.893
H -1.977 -0.823 1.119
H -0.623 0.345 1.172
H -0.737 0.641 -1.273
H -3.419 -0.554 -0.745
H -2.094 0.927 -3.079
H -3.497 -0.177 -3.197
H -2.136 -1.961 -2.010
H 2.757 -0.359 -1.514
H 2.898 -0.397 3.268
H 2.345 2.065 1.669
H -0.289 2.389 3.682
H 0.266 -3.403 1.296

CN(c1ccccc1)c1cnc(CC[C@@H]2CCCCOCC2)nn1, C19H26N4O:

Vibrational wavenumbers, cm⁻¹: 13, 16, 23, 41, 46, 57, 84, 94, 118, 147, 164, 182, 207, 216, 221, 244, 278, 299, 318, 324, 344, 382, 391, 402, 411, 417, 441, 451, 478, 492, 503, 554, 590, 598, 622, 634, 652, 711, 727, 751, 772, 780, 802, 815, 832, 852, 852, 861, 890, 894, 926, 930, 953, 964, 983, 988, 1005, 1014, 1018, 1032, 1045, 1049, 1055, 1064, 1087, 1089, 1102, 1117, 1122, 1137, 1147, 1157, 1167, 1175, 1179, 1194, 1199, 1213, 1250, 1270, 1277, 1278, 1299, 1306, 1312, 1320, 1323, 1328, 1348, 1352, 1372, 1377, 1387, 1392, 1400, 1403, 1407, 1408, 1418, 1427, 1452, 1477, 1478, 1484, 1487, 1488, 1492, 1498, 1501, 1504, 1517, 1520, 1523, 1538, 1547, 1621, 1632, 1650, 2987, 2993, 3014, 3022, 3023, 3024, 3031, 3035, 3044, 3058, 3059, 3064, 3066, 3072, 3078, 3082, 3095, 3116, 3118, 3162, 3177, 3181, 3186, 3194, 3202, 3212
Zero-point energy: 1133.2 kJ/mol
Entropy at 298.15 K (vibrations below 60 cm^-1 counted as 60): 648.3 J/(mol K)
Rotational constants (GHz): 0.517, 0.082, 0.076

50
C19H26N4O
C 0.594 1.611 5.373
N 0.966 0.524 4.475
C 0.864 -0.802 4.970
C 1.707 -1.205 6.005
C 1.606 -2.487 6.529
C 0.676 -3.384 6.012
C -0.160 -2.987 4.976
C -0.078 -1.697 4.463
C 0.912 0.772 3.124
C 1.342 -0.180 2.166
N 1.329 0.103 0.890
C 0.894 1.346 0.561
C 0.811 1.675 -0.895
C -0.441 1.056 -1.517
C -0.645 1.385 -2.995
C -2.033 0.881 -3.421
C -2.332 0.900 -4.928
C -2.199 -0.458 -5.618
C -0.813 -1.078 -5.622
O -0.362 -1.352 -4.304
C 0.760 -0.591 -3.900
C 0.512 0.908 -3.877
N 0.509 2.266 1.426
N 0.512 1.977 2.737
H 0.785 1.286 6.391
H 1.185 2.495 5.149
H -0.460 1.874 5.266
H 2.443 -0.510 6.386
H 2.263 -2.789 7.331
H 0.605 -4.384 6.415
H -0.891 -3.674 4.574
H -0.744 -1.381 3.672
H 1.703 -1.155 2.468
H 1.708 1.289 -1.380
H 0.790 2.758 -1.008
H -1.312 1.412 -0.960
H -0.409 -0.029 -1.383
H -0.660 2.478 -3.089
H -2.173 -0.134 -3.047
H -2.763 1.505 -2.902
H -1.704 1.640 -5.432
H -3.360 1.236 -5.077
H -2.525 -0.370 -6.658
H -2.879 -1.163 -5.133
H -0.845 -2.027 -6.162
H -0.102 -0.431 -6.143
H 1.612 -0.805 -4.556
H 1.013 -0.955 -2.904
H 0.351 1.263 -4.897
H 1.438 1.388 -3.550

O=C(c1nnns1)[C@@H]1CSC[C@H]1[N+](=O)[O-], C6H6N4O3S2:

Vibrational wavenumbers, cm⁻¹: 12, 38, 47, 74, 104, 110, 139, 167, 205, 227, 276, 332, 386, 456, 490, 519, 548, 638, 661, 668, 708, 730, 749, 763, 800, 821, 865, 913, 936, 975, 1006, 1039, 1049, 1058, 1117, 1143, 1208, 1237, 1248, 1267, 1279, 1308, 1331, 1345, 1406, 1416, 1462, 1500, 1507, 1610, 1757, 3067, 3072, 3102, 3121, 3143, 3155
Zero-point energy: 360.7 kJ/mol
Entropy at 298.15 K (vibrations below 60 cm^-1 counted as 60): 497.4 J/(mol K)
Rotational constants (GHz): 0.850, 0.311, 0.257

21
C6H6N4O3S2
O -0.265 0.605 2.087
C 0.221 -0.122 1.252
C 1.038 -1.294 1.671
N 1.680 -2.065 0.827
N 2.356 -3.040 1.477
N 2.243 -3.029 2.755
S 1.269 -1.775 3.277
C 0.089 0.113 -0.233
C 1.294 0.889 -0.775
S 0.739 1.638 -2.347
C -1.021 1.277 -2.061
C -1.110 0.970 -0.575
N -2.408 0.280 -0.270
O -2.370 -0.870 0.142
O -3.420 0.927 -0.474
H 0.021 -0.845 -0.746
H 2.139 0.232 -0.957
H 1.589 1.680 -0.087
H -1.627 2.134 -2.337
H -1.330 0.411 -2.645
H -1.128 1.882 0.018

CP(C)c1nnncc1C(=O)O, C6H8N3O2P:

Vibrational wavenumbers, cm⁻¹: 29, 82, 96, 149, 161, 172, 220, 222, 247, 272, 307, 344, 358, 432, 517, 538, 603, 665, 687, 718, 732, 766, 816, 839, 844, 889, 923, 946, 976, 978, 1061, 1131, 1174, 1214, 1271, 1314, 1334, 1372, 1399, 1460, 1464, 1474, 1486, 1542, 1585, 1805, 3041, 3042, 3123, 3130, 3149, 3166, 3217, 3774
Zero-point energy: 378.4 kJ/mol
Entropy at 298.15 K (vibrations below 60 cm^-1 counted as 60): 454.0 J/(mol K)
Rotational constants (GHz): 1.055, 0.816, 0.496

20
C6H8N3O2P
C 2.222 0.458 0.141
P 0.952 -0.355 1.194
C 1.577 -2.073 1.116
C -0.428 -0.478 -0.025
N -0.674 -1.705 -0.524
N -1.676 -1.926 -1.357
N -2.490 -0.959 -1.740
C -2.308 0.267 -1.247
C -1.282 0.574 -0.372
C -1.124 1.946 0.170
O -0.156 2.337 0.767
O -2.198 2.716 -0.077
H 3.164 0.425 0.688
H 2.349 -0.063 -0.808
H 1.960 1.497 -0.030
H 0.864 -2.752 1.578
H 2.500 -2.095 1.696
H 1.771 -2.409 0.100
H -3.014 1.015 -1.575
H -2.008 3.581 0.308